Computed vibrations (isolated molecules, harmonic)

N[C@@]12CCCNCC[C@H]1C[C@H]2C(=O)Nc1nn[nH]n1, C11H19N7O

Harmonic vibrations (cm^-1): 27, 34, 47, 55, 92, 124, 134, 183, 206, 224, 262, 279, 304, 324, 346, 376, 393, 400, 412, 431, 455, 478, 517, 536, 562, 599, 664, 688, 718, 725, 755, 768, 778, 792, 822, 870, 876, 891, 912, 936, 975, 976, 982, 1001, 1006, 1032, 1052, 1065, 1075, 1078, 1100, 1128, 1160, 1162, 1164, 1179, 1182, 1197, 1210, 1246, 1253, 1259, 1267, 1283, 1286, 1296, 1311, 1326, 1340, 1343, 1365, 1368, 1386, 1393, 1403, 1419, 1423, 1475, 1475, 1484, 1485, 1488, 1496, 1501, 1504, 1579, 1609, 1665, 1768, 2976, 3005, 3006, 3025, 3030, 3033, 3049, 3061, 3069, 3071, 3077, 3082, 3099, 3132, 3435, 3455, 3522, 3578, 3668
Zero-point energy: 853 kJ/mol
Entropy at 298.15 K (vibrations below 60 cm^-1 counted as 60): 545.7 J/(mol K)
Rotational constants (GHz): 0.832, 0.187, 0.183

C#Cc1ncccc1-c1ccco1, C11H7NO

Harmonic vibrations (cm^-1): 12, 90, 138, 147, 190, 264, 344, 362, 384, 489, 531, 564, 584, 603, 641, 658, 665, 680, 754, 784, 816, 816, 838, 889, 901, 920, 967, 1003, 1025, 1050, 1088, 1113, 1146, 1194, 1207, 1255, 1261, 1283, 1312, 1410, 1464, 1475, 1538, 1600, 1616, 1636, 2167, 3180, 3206, 3224, 3264, 3291, 3306, 3460
Zero-point energy: 388 kJ/mol
Entropy at 298.15 K (vibrations below 60 cm^-1 counted as 60): 416.4 J/(mol K)
Rotational constants (GHz): 1.392, 0.691, 0.462

CC(=O)COC(=O)/C=C/C1CCC1, C10H14O3

Harmonic vibrations (cm^-1): 20, 26, 45, 78, 87, 105, 161, 170, 178, 260, 282, 301, 357, 385, 459, 464, 505, 575, 638, 719, 730, 783, 790, 801, 875, 877, 914, 941, 952, 958, 992, 1006, 1016, 1044, 1069, 1102, 1110, 1170, 1208, 1214, 1244, 1259, 1260, 1266, 1274, 1285, 1302, 1310, 1329, 1376, 1394, 1402, 1458, 1474, 1483, 1486, 1492, 1518, 1705, 1778, 1781, 3049, 3060, 3060, 3068, 3072, 3089, 3121, 3123, 3126, 3139, 3145, 3152, 3170, 3196
Zero-point energy: 591 kJ/mol
Entropy at 298.15 K (vibrations below 60 cm^-1 counted as 60): 493.7 J/(mol K)
Rotational constants (GHz): 2.715, 0.261, 0.253

CC(=O)COC(=O)/C=C\C1CCC1, C10H14O3

Harmonic vibrations (cm^-1): 17, 20, 23, 60, 91, 104, 172, 180, 201, 252, 280, 329, 360, 437, 458, 477, 509, 610, 636, 713, 727, 781, 795, 798, 841, 870, 912, 940, 941, 956, 989, 1006, 1020, 1041, 1068, 1100, 1105, 1153, 1207, 1207, 1236, 1258, 1269, 1270, 1272, 1291, 1296, 1306, 1347, 1377, 1394, 1451, 1466, 1475, 1483, 1486, 1492, 1517, 1690, 1775, 1780, 3050, 3053, 3057, 3073, 3088, 3115, 3123, 3124, 3124, 3134, 3149, 3151, 3169, 3202
Zero-point energy: 592 kJ/mol
Entropy at 298.15 K (vibrations below 60 cm^-1 counted as 60): 492.0 J/(mol K)
Rotational constants (GHz): 1.933, 0.321, 0.307

CC(=O)[C@@H](O)[C@@H](Cl)c1c(/C=C/Nc2nnoc2NN)noc1O, C11H13ClN6O5

Harmonic vibrations (cm^-1): 21, 33, 41, 48, 58, 69, 71, 94, 104, 134, 158, 174, 192, 196, 202, 221, 230, 245, 266, 298, 309, 325, 353, 356, 390, 401, 427, 450, 469, 484, 513, 539, 562, 573, 598, 635, 639, 665, 667, 709, 712, 722, 729, 761, 777, 784, 822, 846, 848, 880, 960, 962, 980, 985, 998, 1035, 1066, 1093, 1147, 1155, 1187, 1192, 1207, 1235, 1245, 1266, 1276, 1288, 1317, 1332, 1344, 1353, 1386, 1407, 1431, 1440, 1453, 1470, 1472, 1483, 1510, 1519, 1542, 1556, 1669, 1671, 1695, 1707, 1760, 3034, 3053, 3064, 3133, 3169, 3195, 3201, 3461, 3538, 3550, 3566, 3605, 3659
Zero-point energy: 693 kJ/mol
Entropy at 298.15 K (vibrations below 60 cm^-1 counted as 60): 657.2 J/(mol K)
Rotational constants (GHz): 0.341, 0.170, 0.127

CC(=O)[C@@H](O)[C@H](Cl)c1c(/C=C/Nc2nnoc2NN)noc1O, C11H13ClN6O5

Harmonic vibrations (cm^-1): 18, 22, 33, 44, 68, 81, 94, 96, 100, 114, 138, 161, 164, 178, 211, 221, 237, 250, 281, 290, 320, 341, 369, 382, 391, 418, 442, 451, 478, 500, 534, 559, 576, 609, 614, 645, 652, 658, 673, 698, 706, 719, 748, 756, 776, 782, 819, 828, 846, 881, 940, 976, 985, 988, 993, 1002, 1046, 1086, 1136, 1157, 1202, 1209, 1220, 1224, 1264, 1275, 1280, 1298, 1325, 1332, 1344, 1350, 1357, 1385, 1403, 1437, 1442, 1463, 1468, 1478, 1490, 1536, 1549, 1562, 1662, 1682, 1719, 1744, 1774, 3005, 3042, 3116, 3128, 3166, 3181, 3209, 3479, 3512, 3545, 3593, 3621, 3624
Zero-point energy: 694 kJ/mol
Entropy at 298.15 K (vibrations below 60 cm^-1 counted as 60): 655.2 J/(mol K)
Rotational constants (GHz): 0.354, 0.138, 0.107